Computed conformers (gas phase, atoms numbered as in the SMILES, hydrogens last, from a machine-learned potential, ±0.004 eV):

C[C@H](c1ccnc(CNCCO)c1)[C@@H]1CCCc2nc[nH]c2CC1

conformer,shape,relative energy (eV)
1,C1-C2-C3-C4 -61°; N6-C7-C8-N9 43°; C7-C8-N9-C10 -166°; C8-N9-C10-C11 -78°; N9-C10-C11-O12 -52°; hydrogen bond O12-H···N9 2.17 Å,0.000
2,C1-C2-C3-C4 -59°; N6-C7-C8-N9 48°; C7-C8-N9-C10 -168°; C8-N9-C10-C11 -78°; N9-C10-C11-O12 -52°; hydrogen bond O12-H···N9 2.16 Å,0.000
3,C1-C2-C3-C4 161°; N6-C7-C8-N9 -40°; C7-C8-N9-C10 164°; C8-N9-C10-C11 80°; N9-C10-C11-O12 53°; hydrogen bond O12-H···N9 2.18 Å,0.001
4,C1-C2-C3-C4 -31°; N6-C7-C8-N9 93°; C7-C8-N9-C10 -60°; C8-N9-C10-C11 -167°; N9-C10-C11-O12 57°; hydrogen bond O12-H···N9 2.24 Å,0.014
5,C1-C2-C3-C4 116°; N6-C7-C8-N9 -162°; C7-C8-N9-C10 -177°; C8-N9-C10-C11 -174°; N9-C10-C11-O12 63°,0.051

C[C@H](CC(N)=O)OC(=O)CC1CC1

conformer,shape,relative energy (eV)
1,C1-C2-C3-C4 97°; C2-C3-C4-N5 75°; C3-C4-N5-H20 -9°; C1-C2-O7-C8 -162°; C2-O7-C8-O9 -2°; hydrogen bond N5-H···O9 2.18 Å,0.000
2,C1-C2-C3-C4 96°; C2-C3-C4-N5 75°; C3-C4-N5-H20 -9°; C1-C2-O7-C8 -163°; C2-O7-C8-O9 0°; hydrogen bond N5-H···O9 2.21 Å,0.000
3,C1-C2-C3-C4 177°; C2-C3-C4-N5 -22°; C3-C4-N5-H20 177°; C1-C2-O7-C8 -121°; C2-O7-C8-O9 -8°; hydrogen bond N5-H···O9 2.05 Å,0.027
4,C1-C2-C3-C4 97°; C2-C3-C4-N5 76°; C3-C4-N5-H20 -172°; C1-C2-O7-C8 -163°; C2-O7-C8-O9 -1°; hydrogen bond N5-H···O9 2.19 Å,0.037
5,C1-C2-C3-C4 71°; C2-C3-C4-N5 -176°; C3-C4-N5-H20 -12°; C1-C2-O7-C8 -160°; C2-O7-C8-O9 -3°,0.067

C=CO[C@H](/C=C/O)B(O)O

conformer,shape,relative energy (eV)
1,C1-C2-O3-C4 -2°; C2-O3-C4-C5 -77°; O3-C4-C5-C6 126°; C5-C6-O7-H17 -2°; O3-C4-B8-O9 -179°,0.000
2,C1-C2-O3-C4 -1°; C2-O3-C4-C5 -169°; O3-C4-C5-C6 118°; C5-C6-O7-H17 0°; O3-C4-B8-O9 -155°,0.020
3,C1-C2-O3-C4 176°; C2-O3-C4-C5 -76°; O3-C4-C5-C6 -6°; C5-C6-O7-H17 1°; O3-C4-B8-O9 1°,0.029

NC#CCCC(=O)O

conformer,shape,relative energy (eV)
1,C3-C4-C5-C6 180°; C4-C5-C6-O7 -1°; C5-C6-O8-H15 -180°,0.000
2,C3-C4-C5-C6 -179°; C4-C5-C6-O7 3°; C5-C6-O8-H15 -179°,0.006
3,C3-C4-C5-C6 180°; C4-C5-C6-O7 1°; C5-C6-O8-H15 180°,0.012
4,C3-C4-C5-C6 69°; C4-C5-C6-O7 22°; C5-C6-O8-H15 -178°,0.018
5,C3-C4-C5-C6 -68°; C4-C5-C6-O7 -26°; C5-C6-O8-H15 177°,0.018

NCC[SiH2]CCl

conformer,shape,relative energy (eV)
1,H7-N1-C2-C3 178°; N1-C2-C3-Si4 -49°; C2-C3-Si4-C5 -42°; C3-Si4-C5-Cl6 -56°,0.000
2,H7-N1-C2-C3 -174°; N1-C2-C3-Si4 58°; C2-C3-Si4-C5 -76°; C3-Si4-C5-Cl6 -172°,0.047
3,H7-N1-C2-C3 62°; N1-C2-C3-Si4 174°; C2-C3-Si4-C5 56°; C3-Si4-C5-Cl6 56°,0.069
4,H7-N1-C2-C3 63°; N1-C2-C3-Si4 176°; C2-C3-Si4-C5 -180°; C3-Si4-C5-Cl6 -61°,0.087
5,H7-N1-C2-C3 58°; N1-C2-C3-Si4 -180°; C2-C3-Si4-C5 -179°; C3-Si4-C5-Cl6 -60°,0.089

C=C[C@H](C)CC#N

conformer,shape,relative energy (eV)
1,C1-C2-C3-C4 -120°; C2-C3-C5-C6 62°,0.000
2,C1-C2-C3-C4 -121°; C2-C3-C5-C6 -177°,0.001
3,C1-C2-C3-C4 5°; C2-C3-C5-C6 67°,0.026